Conformers of C=C(CO/C=C\[SiH3])c1ccco1 (calculated, isolated molecules, atoms numbered as in the SMILES, hydrogens last, from a machine-learned potential, ±0.4 kJ/mol)

| conformer | shape | ΔE (kJ/mol) |
| --- | --- | --- |
| 1 | C1-C2-C3-O4 -125°; C2-C3-O4-C5 64°; C3-O4-C5-C6 -171°; C1-C2-C8-C9 178° | 0.00 |
| 2 | C1-C2-C3-O4 -123°; C2-C3-O4-C5 67°; C3-O4-C5-C6 -165°; C1-C2-C8-C9 179° | 0.13 |
| 3 | C1-C2-C3-O4 -4°; C2-C3-O4-C5 -81°; C3-O4-C5-C6 167°; C1-C2-C8-C9 -180° | 2.72 |
| 4 | C1-C2-C3-O4 119°; C2-C3-O4-C5 -180°; C3-O4-C5-C6 -167°; C1-C2-C8-C9 -178° | 4.99 |